Distorted molecules: calculated positions (Å) and forces (kcal/mol/Å, ±0.2); atoms in the order of the SMILES, hydrogens last

# OC1C=CCC=C1

Energy above the relaxed shape: 61.1 kcal/mol

atom x y z Fx Fy Fz
O1 -1.585 -1.633 -0.941 -3.2 0.5 -1.3
C2 -0.484 -0.722 -1.046 -14.3 -16.9 -23.9
C3 0.655 -1.175 -0.185 -105.4 -107.3 -155.6
C4 0.981 -0.293 0.572 244.8 -17.3 230.1
C5 0.810 0.995 1.028 -51.6 82.6 -10.5
C6 -0.355 1.437 0.203 -16.6 34.7 1.4
C7 -0.924 0.675 -0.732 0.2 0.4 0.4
H8 -1.881 -1.607 -0.028 -0.3 -0.2 0.2
H9 -0.198 -0.790 -2.098 -1.7 1.4 -1.5
H10 0.990 -2.192 -0.343 5.6 6.6 8.7
H11 2.035 -0.817 1.346 -57.9 31.3 -41.4
H12 0.570 1.105 2.091 1.8 -9.4 -2.3
H13 1.658 1.668 0.861 2.0 -7.8 -2.4
H14 -0.742 2.431 0.387 -4.0 1.6 -2.3
H15 -1.772 1.041 -1.297 0.5 -0.1 0.4

# CCO/C=C\CO

Energy above the relaxed shape: 59.2 kcal/mol

atom x y z Fx Fy Fz
C1 -2.086 1.817 0.898 24.1 15.1 -169.9
C2 -1.110 1.416 -0.428 -152.5 -194.3 91.6
O3 -0.190 0.336 0.058 -17.1 47.8 -23.5
C4 0.467 -0.235 -0.999 -86.3 89.7 -50.2
C5 1.469 -1.002 -0.885 32.4 -21.3 126.6
C6 1.930 -1.394 0.515 -46.9 -44.2 6.1
O7 1.757 -2.895 0.698 23.7 42.0 -1.8
H8 -2.755 2.586 0.518 -3.4 -4.8 12.9
H9 -2.462 0.964 1.246 -54.3 -77.3 18.3
H10 -1.462 2.072 1.597 78.9 55.8 88.1
H11 -0.757 2.209 -0.841 69.8 106.3 -60.1
H12 -1.888 0.764 -1.190 49.5 51.9 39.7
H13 0.097 0.147 -2.011 10.0 -19.6 31.8
H14 1.864 -1.438 -1.670 47.5 -44.7 -84.0
H15 1.285 -0.901 1.312 26.4 -9.0 -25.8
H16 2.978 -1.253 0.671 11.0 4.7 3.9
H17 0.857 -3.103 0.479 -12.7 1.8 -3.5

# C=Cc1cccc(CB(O)O)c1

Energy above the relaxed shape: 18.7 kcal/mol

atom x y z Fx Fy Fz
C1 0.393 -1.568 -3.187 -0.4 -0.4 -0.4
C2 1.254 -0.753 -2.571 -0.3 0.2 0.1
C3 1.180 -0.297 -1.177 -0.3 0.0 0.4
C4 2.257 0.409 -0.640 0.5 0.2 -0.2
C5 2.233 0.837 0.683 0.0 0.4 0.4
C6 1.131 0.568 1.484 0.8 0.1 -0.6
C7 0.036 -0.134 0.972 0.0 -2.4 1.5
C8 -1.187 -0.370 1.811 14.1 -1.1 -8.6
B9 -2.327 0.709 1.600 62.8 -16.3 -28.3
O10 -3.290 0.520 2.458 -137.3 99.9 0.3
O11 -2.277 1.674 0.640 -10.5 3.2 4.2
C12 0.074 -0.551 -0.356 0.6 0.4 -0.7
H13 -0.471 -1.983 -2.688 0.2 0.1 -0.1
H14 0.543 -1.847 -4.220 0.0 0.2 0.2
H15 2.108 -0.387 -3.129 0.3 0.1 -0.1
H16 3.118 0.616 -1.261 0.0 -0.1 -0.1
H17 3.076 1.378 1.090 -0.1 -0.1 -0.2
H18 1.117 0.900 2.514 0.0 0.0 0.1
H19 -1.616 -1.349 1.588 -0.2 0.0 -0.5
H20 -0.927 -0.394 2.871 -0.1 0.7 -0.2
H21 -4.054 1.344 2.199 69.8 -83.8 31.7
H22 -1.470 1.631 0.122 0.0 -1.0 0.8
H23 -0.777 -1.088 -0.758 0.0 -0.1 0.3

# CC(=O)NCP(=O)(O)O

Energy above the relaxed shape: 21.8 kcal/mol

atom x y z Fx Fy Fz
C1 1.064 0.013 2.552 -98.0 -33.3 4.4
C2 0.869 -0.093 1.022 -24.5 85.1 135.8
O3 1.508 -0.885 0.446 42.0 -72.3 -79.3
N4 0.049 0.853 0.551 -3.0 -9.5 -45.0
C5 -0.124 0.861 -0.903 5.7 3.9 15.1
P6 -1.084 -0.517 -1.532 -108.9 8.6 38.1
O7 -2.368 -0.707 -0.725 68.5 12.0 -43.7
O8 -1.366 -0.227 -3.082 85.0 -20.7 27.2
O9 -0.098 -1.675 -1.582 9.0 -33.3 -23.9
H10 0.548 -0.926 2.979 14.8 28.3 -15.3
H11 2.048 -0.128 2.819 50.6 7.0 10.8
H12 0.504 0.846 3.045 22.1 -9.8 -11.0
H13 -0.490 1.470 1.143 5.7 -11.2 -4.3
H14 -0.565 1.769 -1.164 -27.9 31.5 -9.4
H15 0.829 0.939 -1.387 17.3 -9.5 -3.6
H16 -2.219 0.007 -3.287 -70.7 17.2 -9.4
H17 0.606 -1.671 -0.930 12.3 5.9 13.5

# C#C[C@@H]1CC[C@@H]1B(O)O

Energy above the relaxed shape: 44.6 kcal/mol

atom x y z Fx Fy Fz
C1 -0.961 -1.680 -2.292 -2.1 -6.8 -8.2
C2 -1.046 -1.084 -1.245 25.2 -6.6 -44.6
C3 -0.865 -0.233 -0.167 -165.1 -79.5 117.1
C4 -1.176 1.199 -0.035 32.0 43.2 -25.3
C5 -0.356 1.218 1.270 -2.8 0.7 5.5
C6 0.133 -0.221 0.934 56.8 16.0 -5.5
B7 1.575 -0.255 0.288 14.7 5.3 14.9
O8 2.578 0.303 1.027 4.2 -0.3 -2.4
O9 1.897 -0.802 -0.915 -3.0 0.6 0.4
H10 -0.908 -2.203 -3.215 -3.4 -2.5 1.1
H11 -1.956 -0.727 0.591 52.1 21.5 -40.0
H12 -2.161 1.660 -0.043 -1.6 -12.7 -3.1
H13 -0.592 1.573 -0.875 2.0 27.8 1.0
H14 0.404 1.986 1.381 -0.4 -0.4 -0.4
H15 -1.004 1.226 2.145 -0.4 -0.8 -0.5
H16 0.130 -0.913 1.779 -9.4 -4.8 -9.4
H17 3.426 0.221 0.583 0.2 0.4 0.7
H18 1.132 -1.152 -1.383 1.0 -1.1 -1.6

# COC(=O)CC(=O)CC(=O)OO

Energy above the relaxed shape: 142.4 kcal/mol

atom x y z Fx Fy Fz
C1 2.834 -1.214 0.554 73.4 -149.9 -118.6
O2 1.493 -1.664 -0.241 167.3 -7.5 68.5
C3 0.724 -0.907 0.394 -101.0 40.2 -15.0
O4 0.980 -0.017 1.194 -21.1 -26.9 -14.1
C5 -0.541 -1.362 -0.271 -111.5 25.7 135.0
C6 -1.852 -0.541 0.302 -37.1 -194.1 -16.9
O7 -2.827 -1.348 0.604 75.9 88.6 -21.5
C8 -1.877 0.865 0.536 -18.4 -20.6 -223.3
C9 -1.080 1.652 -0.554 -103.0 -176.9 66.3
O10 -0.858 1.217 -1.613 31.0 -16.6 -93.8
O11 -0.845 2.670 -0.003 86.9 207.1 51.1
O12 0.099 3.459 -0.878 -18.6 -45.9 -67.1
H13 3.556 -2.033 -0.020 -34.1 52.5 22.2
H14 3.089 -0.291 0.252 11.2 68.8 -26.9
H15 3.210 -1.398 1.512 -36.4 -10.3 51.0
H16 -0.565 -1.381 -1.261 12.6 23.7 -101.5
H17 -0.772 -2.452 -0.114 7.3 25.9 19.1
H18 -1.721 0.904 1.432 73.2 37.8 227.3
H19 -2.878 1.061 0.534 -66.8 26.9 -17.0
H20 -0.005 2.798 -1.804 9.0 51.6 75.1

# CC(=O)OCCC(F)F

Energy above the relaxed shape: 218.6 kcal/mol

atom x y z Fx Fy Fz
C1 -1.059 0.864 2.601 593.8 -378.3 190.0
C2 -0.791 -0.296 1.679 58.4 -190.8 19.9
O3 -0.656 -1.721 1.995 -33.2 197.2 -27.0
O4 -0.379 0.038 0.489 -31.7 83.6 21.0
C5 -0.100 -0.845 -0.454 -5.7 -189.3 19.3
C6 0.074 -0.384 -1.725 19.6 223.3 -94.2
C7 1.425 0.388 -1.817 30.1 149.5 68.6
F8 1.663 1.209 -2.989 -6.6 -67.1 24.6
F9 2.554 -0.419 -1.472 -56.1 34.3 -32.6
H10 -1.653 1.253 2.334 -584.0 372.2 -235.5
H11 -0.176 1.529 2.639 -6.2 -14.2 -1.3
H12 -1.103 0.255 3.422 -20.6 -4.8 69.6
H13 -0.891 -1.608 -0.732 3.1 8.7 44.9
H14 0.791 -1.452 -0.200 -12.2 2.8 9.2
H15 0.240 -0.843 -2.597 -13.4 -89.5 -60.2
H16 -0.840 0.436 -2.042 60.6 -44.5 20.8
H17 1.418 1.528 -1.009 4.0 -93.0 -37.2

# C=C[C@@H](Br)C[C@H](C=C)C(C)(C)C

Energy above the relaxed shape: 262.6 kcal/mol

atom x y z Fx Fy Fz
C1 0.919 -2.451 -3.542 73.9 23.3 -6.5
C2 1.012 -1.066 -3.158 -89.9 -161.3 -131.0
C3 1.321 -0.725 -1.889 -87.2 60.8 109.4
Br4 2.266 0.765 -2.091 78.5 104.2 -5.1
C5 -0.209 -0.005 -1.028 130.4 -104.7 -1.1
C6 0.275 0.287 0.297 -53.5 142.5 57.3
C7 0.683 -0.722 1.147 105.2 -131.7 54.7
C8 1.979 -0.853 1.545 -458.0 -402.2 44.0
C9 -0.936 0.981 1.106 -50.5 17.1 22.4
C10 -2.196 0.150 1.102 -60.4 2.6 -47.8
C11 -0.586 1.252 2.545 73.2 92.6 -80.1
C12 -1.333 2.290 0.555 141.3 36.5 -61.7
H13 1.591 -3.125 -2.806 -43.3 23.9 -44.9
H14 0.807 -2.814 -4.703 -2.0 23.0 75.8
H15 0.369 -0.435 -3.797 22.7 7.3 11.2
H16 1.818 -1.232 -1.110 2.1 -40.1 3.2
H17 -0.603 0.670 -1.616 -28.5 93.6 -64.7
H18 -0.847 -0.802 -1.072 -35.7 -53.7 8.4
H19 1.023 1.131 0.526 -13.8 -23.3 -38.3
H20 0.193 -1.666 1.425 -20.9 17.0 -13.7
H21 2.637 -0.424 1.572 489.8 361.0 -7.9
H22 2.638 -1.957 2.276 -65.3 59.7 -44.1
H23 -2.725 0.054 0.047 39.0 -13.2 37.1
H24 -2.142 -0.761 1.664 4.2 -20.0 -5.1
H25 -3.068 0.658 1.530 12.6 11.4 16.0
H26 -1.135 1.932 3.069 -66.8 27.4 24.3
H27 -0.564 0.354 2.934 29.6 -91.5 73.6
H28 0.305 2.002 2.483 -3.1 -52.6 10.4
H29 -1.576 2.138 -0.438 -18.2 -1.9 -53.6
H30 -0.247 2.932 0.400 -63.5 -30.6 12.4
H31 -1.998 2.987 0.896 -42.0 23.0 45.5